Calculated reaction thermochemistry (gas phase, 298.15 K, ±0.4 to 1 kcal/mol):

| reaction | type | heat of reaction (kcal/mol) | Gibbs energy of reaction (kcal/mol) |
| --- | --- | --- | --- |
| CCc1ccnc(-c2ccccc2)n1 + ClCl (chlorine) ⇌ CC(Cl)c1ccnc(-c2ccccc2)n1 + Cl (hydrogen chloride) | chlorination of a saturated carbon | -29.4 | -28.4 |
| CCc1ccnc(-c2ccccc2)n1 + O[N+](=O)[O-] (nitric acid) ⇌ CCc1ccnc(-c2cccc([N+](=O)[O-])c2)n1 + O (water) | nitration of the aromatic ring with nitric acid | -30.9 | -29.3 |
| C=Cc1cccc(C(=O)c2ccnnc2[N+](=O)[O-])n1 + Br (hydrogen bromide) ⇌ CC(Br)c1cccc(C(=O)c2ccnnc2[N+](=O)[O-])n1 | addition of hydrogen bromide to the C=C bond | -16.4 | -5.2 |
| C=Cc1cccc(C(=O)c2ccnnc2[N+](=O)[O-])n1 + Cl (hydrogen chloride) ⇌ CC(Cl)c1cccc(C(=O)c2ccnnc2[N+](=O)[O-])n1 | addition of hydrogen chloride to the C=C bond | -14.4 | -3.4 |
| OCCC1CN1 ⇌ C=CC1CN1 + O (water) | loss of water | 10.6 | -1.1 |
| OCCC1CN1 + C (methane) ⇌ CCC1CN1 + CO (methanol) | exchange of groups with methane | 7.9 | 5.3 |